## Interaction energies (computed, gas phase, molecules kept rigid in the shapes that they have in contact, zero with the same shapes far apart, machine-learned potential, ±0.004 eV)

### ClCCCCl and CS (methanethiol), Cl···S

| distance (Å) | interaction energy (eV) |
| --- | --- |
| 3.56 | -0.106 |
| 3.76 | -0.151 |
| 3.96 | -0.162 |
| 4.16 | -0.155 |
| 4.36 | -0.140 |
| 4.66 | -0.114 |
| 4.96 | -0.089 |
| 5.46 | -0.057 |
| 5.96 | -0.037 |
| 6.96 | -0.016 |
| 7.96 | -0.009 |
| 9.96 | -0.003 |

### c1cnc[nH]1 and [H][H] (hydrogen), C···H

| distance (Å) | interaction energy (eV) |
| --- | --- |
| 2.45 | -0.017 |
| 2.65 | -0.043 |
| 2.85 | -0.049 |
| 3.05 | -0.046 |
| 3.25 | -0.040 |
| 3.55 | -0.030 |
| 3.85 | -0.022 |
| 4.35 | -0.013 |
| 4.85 | -0.008 |
| 5.85 | -0.003 |
| 6.85 | -0.001 |
| 8.85 | 0.000 |